Conformers (computed, isolated molecules, atoms numbered as in the SMILES, hydrogens last, from a machine-learned potential, ±0.1 kcal/mol):

**C[C@]1(/N=C(\NO)c2nnno2)CC[C@H]1CCO**

{"conformer": "1", "shape": "C1-C2-N3-C4 -75°; N3-C4-N5-O6 -140°; C4-N5-O6-H22 -96°; N3-C4-C7-N8 -158°; C13-C14-C15-C16 -180°; hydrogen bond O17-H···N3 2.08 Å", "relative_energy_kcal_per_mol": 0.00}
{"conformer": "2", "shape": "C1-C2-N3-C4 -84°; N3-C4-N5-O6 -140°; C4-N5-O6-H22 -97°; N3-C4-C7-N8 -158°; C13-C14-C15-C16 -84°", "relative_energy_kcal_per_mol": 1.12}
{"conformer": "3", "shape": "C1-C2-N3-C4 -78°; N3-C4-N5-O6 140°; C4-N5-O6-H22 96°; N3-C4-C7-N8 159°; C13-C14-C15-C16 -175°", "relative_energy_kcal_per_mol": 1.87}
{"conformer": "4", "shape": "C1-C2-N3-C4 -84°; N3-C4-N5-O6 -140°; C4-N5-O6-H22 -96°; N3-C4-C7-N8 -158°; C13-C14-C15-C16 -86°", "relative_energy_kcal_per_mol": 1.91}
{"conformer": "5", "shape": "C1-C2-N3-C4 -74°; N3-C4-N5-O6 -140°; C4-N5-O6-H22 -95°; N3-C4-C7-N8 -160°; C13-C14-C15-C16 173°", "relative_energy_kcal_per_mol": 2.62}

**C[C@]1(/N=C/[C@H]2C[C@H](NN)Cc3cc[nH]c32)OCO[C@@H]2CCC[C@@]21C**

{"conformer": "1", "shape": "C1-C2-N3-C4 18°; N3-C4-C5-C6 -162°; C6-C7-N8-N9 54°; C7-N8-N9-H34 -93°; C1 on C2 equatorial; N3 on C2 axial; C20 on C19 equatorial; C22 on C23 axial; C24 on C23 equatorial; hydrogen bond N14-H···N3 2.26 Å", "relative_energy_kcal_per_mol": 0.00}
{"conformer": "2", "shape": "C1-C2-N3-C4 -92°; N3-C4-C5-C6 13°; C6-C7-N8-N9 64°; C7-N8-N9-H34 -88°; C1 on C2 equatorial; N3 on C2 axial; C20 on C19 equatorial; C22 on C23 axial; C24 on C23 equatorial", "relative_energy_kcal_per_mol": 0.21}
{"conformer": "3", "shape": "C1-C2-N3-C4 -92°; N3-C4-C5-C6 -147°; C6-C7-N8-N9 169°; C7-N8-N9-H34 -87°; C1 on C2 equatorial; N3 on C2 axial; C20 on C19 equatorial; C22 on C23 axial; C24 on C23 equatorial; hydrogen bond N14-H···N3 2.21 Å", "relative_energy_kcal_per_mol": 0.29}
{"conformer": "4", "shape": "C1-C2-N3-C4 -90°; N3-C4-C5-C6 -118°; C6-C7-N8-N9 169°; C7-N8-N9-H34 87°; C1 on C2 equatorial; N3 on C2 axial; C20 on C19 equatorial; C22 on C23 axial; C24 on C23 equatorial", "relative_energy_kcal_per_mol": 0.40}
{"conformer": "5", "shape": "C1-C2-N3-C4 -92°; N3-C4-C5-C6 9°; C6-C7-N8-N9 -67°; C7-N8-N9-H34 -92°; C1 on C2 equatorial; N3 on C2 axial; C20 on C19 equatorial; C22 on C23 axial; C24 on C23 equatorial", "relative_energy_kcal_per_mol": 1.23}

**C[C@@]1(/N=C/[C@H]2C[C@H](NN)Cc3cc[nH]c32)OCO[C@H]2CCC[C@@]21C**

{"conformer": "1", "shape": "C1-C2-N3-C4 86°; N3-C4-C5-C6 147°; C6-C7-N8-N9 73°; C7-N8-N9-H34 -155°; C1 on C2 equatorial; N3 on C2 axial; C20 on C19 equatorial; C22 on C23 equatorial; C24 on C23 axial", "relative_energy_kcal_per_mol": 0.00}
{"conformer": "2", "shape": "C1-C2-N3-C4 91°; N3-C4-C5-C6 167°; C6-C7-N8-N9 177°; C7-N8-N9-H34 -153°; C1 on C2 equatorial; N3 on C2 axial; C20 on C19 equatorial; C22 on C23 equatorial; C24 on C23 axial", "relative_energy_kcal_per_mol": 0.70}
{"conformer": "3", "shape": "C1-C2-N3-C4 93°; N3-C4-C5-C6 -120°; C6-C7-N8-N9 177°; C7-N8-N9-H34 -154°; C1 on C2 equatorial; N3 on C2 axial; C20 on C19 equatorial; C22 on C23 equatorial; C24 on C23 axial", "relative_energy_kcal_per_mol": 1.27}
{"conformer": "4", "shape": "C1-C2-N3-C4 88°; N3-C4-C5-C6 149°; C6-C7-N8-N9 -56°; C7-N8-N9-H34 32°; C1 on C2 equatorial; N3 on C2 axial; C20 on C19 equatorial; C22 on C23 equatorial; C24 on C23 axial", "relative_energy_kcal_per_mol": 1.76}
{"conformer": "5", "shape": "C1-C2-N3-C4 85°; N3-C4-C5-C6 -2°; C6-C7-N8-N9 176°; C7-N8-N9-H34 32°; C1 on C2 equatorial; N3 on C2 axial; C20 on C19 equatorial; C22 on C23 equatorial; C24 on C23 axial", "relative_energy_kcal_per_mol": 2.18}

**C[C@]1(/N=C/c2ccccc2)CCC[C@H]1COc1ccnnc1**

{"conformer": "1", "shape": "C1-C2-N3-C4 -117°; N3-C4-C5-C6 -12°; C13-C14-C15-O16 57°; C14-C15-O16-C17 139°; C15-O16-C17-C18 11°", "relative_energy_kcal_per_mol": 0.00}
{"conformer": "2", "shape": "C1-C2-N3-C4 -3°; N3-C4-C5-C6 -179°; C13-C14-C15-O16 -178°; C14-C15-O16-C17 76°; C15-O16-C17-C18 6°", "relative_energy_kcal_per_mol": 0.72}
{"conformer": "3", "shape": "C1-C2-N3-C4 -67°; N3-C4-C5-C6 1°; C13-C14-C15-O16 -66°; C14-C15-O16-C17 178°; C15-O16-C17-C18 0°", "relative_energy_kcal_per_mol": 1.41}
{"conformer": "4", "shape": "C1-C2-N3-C4 -48°; N3-C4-C5-C6 3°; C13-C14-C15-O16 -171°; C14-C15-O16-C17 -113°; C15-O16-C17-C18 9°", "relative_energy_kcal_per_mol": 1.58}
{"conformer": "5", "shape": "C1-C2-N3-C4 -62°; N3-C4-C5-C6 -179°; C13-C14-C15-O16 -171°; C14-C15-O16-C17 -176°; C15-O16-C17-C18 178°", "relative_energy_kcal_per_mol": 1.77}

**C[C@]1(/N=C/c2cn[nH]n2)C[C@@H]2CCCCO[C@H]21**

{"conformer": "1", "shape": "C1-C2-N3-C4 65°; N3-C4-C5-C6 -1°", "relative_energy_kcal_per_mol": 0.00}
{"conformer": "2", "shape": "C1-C2-N3-C4 65°; N3-C4-C5-C6 0°", "relative_energy_kcal_per_mol": 0.72}
{"conformer": "3", "shape": "C1-C2-N3-C4 131°; N3-C4-C5-C6 4°", "relative_energy_kcal_per_mol": 1.51}
{"conformer": "4", "shape": "C1-C2-N3-C4 -82°; N3-C4-C5-C6 -1°", "relative_energy_kcal_per_mol": 2.32}

**C[C@]1(/N=C\c2cn[nH]n2)C[C@H]2CCCCO[C@H]21**

{"conformer": "1", "shape": "C1-C2-N3-C4 87°; N3-C4-C5-C6 153°", "relative_energy_kcal_per_mol": 0.00}
{"conformer": "2", "shape": "C1-C2-N3-C4 83°; N3-C4-C5-C6 161°", "relative_energy_kcal_per_mol": 2.29}
{"conformer": "3", "shape": "C1-C2-N3-C4 -95°; N3-C4-C5-C6 -145°", "relative_energy_kcal_per_mol": 2.38}
{"conformer": "4", "shape": "C1-C2-N3-C4 -96°; N3-C4-C5-C6 32°", "relative_energy_kcal_per_mol": 2.73}